## Computed tautomeric equilibria (gas phase, 298.15 K, machine-learned potential, ±0.6 kcal/mol)

tautomer A	tautomer B	ΔH (A to B) (kcal/mol)	ΔG (A to B) (kcal/mol)
NC(O)=CC=Cc1cccc(F)c1	NC(=O)CC=Cc1cccc(F)c1	-17.2	-17.3
N=C(O)CC=Cc1cccc(F)c1	NC(=O)CC=Cc1cccc(F)c1	-11.4	-11.8